Deprotonation enthalpies (calculated, isolated molecules, 298.15 K, machine-learned potential, ±0.02 eV)

**C=CCCC(=O)C=[N+]=[N-]**

| ion formed | atom | deprotonation enthalpy (eV) |
| --- | --- | --- |
| C=CC[CH-]C(=O)C=[N+]=[N-] | C | 15.605 |

**CC#CCC(=O)C=[N+]=[N-]**

| ion formed | atom | deprotonation enthalpy (eV) |
| --- | --- | --- |
| CC#C[CH-]C(=O)C=[N+]=[N-] | C | 15.173 |

**CC(=O)CC(=O)C=[N+]=[N-]**

| ion formed | atom | deprotonation enthalpy (eV) |
| --- | --- | --- |
| CC(=O)[CH-]C(=O)C=[N+]=[N-] | C | 14.568 |
| [CH2-]C(=O)CC(=O)C=[N+]=[N-] | C | 15.317 |

**CC(=O)CCC(=O)C=[N+]=[N-]**

| ion formed | atom | deprotonation enthalpy (eV) |
| --- | --- | --- |
| CC(=O)[CH-]CC(=O)C=[N+]=[N-] | C | 15.227 |
| CC(=O)C[CH-]C(=O)C=[N+]=[N-] | C | 15.340 |
| [CH2-]C(=O)CCC(=O)C=[N+]=[N-] | C | 15.439 |

**CC(=O)OCC(=O)C=[N+]=[N-]**

| ion formed | atom | deprotonation enthalpy (eV) |
| --- | --- | --- |
| CC(=O)O[CH-]C(=O)C=[N+]=[N-] | C | 15.382 |
| [CH2-]C(=O)OCC(=O)C=[N+]=[N-] | C | 15.556 |

**CC(C)(C)CC(=O)C=[N+]=[N-]**

| ion formed | atom | deprotonation enthalpy (eV) |
| --- | --- | --- |
| CC(C)(C)[CH-]C(=O)C=[N+]=[N-] | C | 15.631 |

**CC(C)CC(=O)C=[N+]=[N-]**

| ion formed | atom | deprotonation enthalpy (eV) |
| --- | --- | --- |
| CC(C)[CH-]C(=O)C=[N+]=[N-] | C | 15.715 |